Calculated geometry and vibrations of CP(C)[C@H]1CC[C@@H](C=O)C1, C8H15OP (gas phase, Å, at the energy minimum):

Vibrational wavenumbers, cm⁻¹: 21, 55, 88, 130, 146, 194, 210, 215, 263, 298, 306, 334, 376, 485, 602, 680, 690, 729, 763, 811, 823, 867, 874, 896, 919, 944, 961, 965, 990, 1022, 1031, 1096, 1107, 1167, 1181, 1214, 1268, 1289, 1297, 1315, 1321, 1329, 1342, 1348, 1372, 1419, 1467, 1468, 1477, 1482, 1487, 1498, 1508, 1779, 2910, 3000, 3015, 3021, 3023, 3037, 3046, 3060, 3103, 3106, 3109, 3111, 3125, 3125, 3128
Zero-point energy: 5.879 eV
Entropy at 298.15 K (vibrations below 60 cm^-1 counted as 60): 448.6 J/(mol K)
Rotational constants (GHz): 2.289, 0.615, 0.570

25
CP(C)[C@H]1CC[C@@H](C=O)C1
C -0.765 -2.551 1.418
C -0.195 0.889 -0.969
P -0.470 -1.818 -0.241
H -1.101 -3.581 1.305
H -2.584 -2.737 -1.004
C 1.241 1.728 0.847
H 1.907 -0.284 0.453
H -2.858 -1.237 -0.096
H -2.257 -1.184 -1.767
C 1.982 1.966 -1.556
C 1.085 0.215 0.973
C -0.236 -0.058 0.247
O 3.141 1.846 -1.243
C 0.819 2.008 -0.595
H 1.699 2.042 -2.623
H 0.145 0.351 -1.860
H -1.518 -1.993 1.978
H 0.164 -2.564 1.986
H -1.180 1.289 -1.199
H 0.559 2.228 1.535
H 0.363 2.993 -0.716
H -1.061 0.240 0.903
C -2.210 -1.729 -0.825
H 1.079 -0.132 2.006
H 2.253 2.074 1.044